**Calculated tautomers (gas phase, 298.15 K, ±0.4 to 0.9 kcal/mol)**

| tautomer A | tautomer B | ΔH (A to B) (kcal/mol) | ΔG (A to B) (kcal/mol) | B at equilibrium (%) |
| --- | --- | --- | --- | --- |
| CSCC(=O)N(C)CC(C)(C)C | CSC=C(O)N(C)CC(C)(C)C | 17.9 | 17.9 | <1 |
| O=[N+]([O-])CNCCc1ccccc1 | [O-][N+](O)=CNCCc1ccccc1 | 10.4 | 10.0 | <1 |
| O=C(CCO)OCF | OCC=C(O)OCF | 24.6 | 24.3 | <1 |
| NCC1CCC(=O)C(O)C1 | NCC1CCC(O)=C(O)C1 | 9.2 | 8.8 | <1 |
| NCC1CCC(=O)C(O)C1 | NCC1CCC(O)C(=O)C1 | 0.7 | 0.8 | 20 |
| NCC1CCC(=O)C(O)C1 | NCC1CC=C(O)C(O)C1 | 12.0 | 11.9 | <1 |
| NCC1CCC(=O)C(O)C1 | NCC1C=C(O)C(O)CC1 | 11.8 | 11.9 | <1 |
| CN(C)C(=O)Cc1ccc(F)cc1 | CN(C)C(O)=Cc1ccc(F)cc1 | 19.5 | 20.2 | <1 |
| CSC(NCC(=O)N(C[N+](=O)[O-])c1nc(Cl)no1)NC(F)F | CSC(NCC(=O)N(C=[N+]([O-])O)c1nc(Cl)no1)NC(F)F | 19.2 | 18.7 | <1 |
| CSC(NCC(=O)N(C[N+](=O)[O-])c1nc(Cl)no1)NC(F)F | CSC(NC=C(O)N(C[N+](=O)[O-])c1nc(Cl)no1)NC(F)F | 16.5 | 16.9 | <1 |
| CSC(NCC(=O)N(C[N+](=O)[O-])c1nc(Cl)no1)NC(F)F | CSC(NC=C(O)N(C=[N+]([O-])O)c1nc(Cl)no1)NC(F)F | 26.3 | 26.1 | <1 |